A distorted molecule, calculated positions (Å) and forces (meV/Å, ±9). Atoms in the order of the SMILES, hydrogens last

# CP(C)C#CCP(C)C

Energy above the relaxed shape: 2506 meV

atom x y z Fx Fy Fz
C1 1.965 -1.561 -1.000 2185 -1716 -2107
P2 0.420 -2.502 -0.851 -178 -771 271
C3 0.660 -3.159 0.882 2202 -2091 -1664
C4 -0.684 -1.229 -0.463 -3728 6341 1568
C5 -1.370 -0.145 -0.186 5056 -8239 -2311
C6 -2.213 0.898 0.020 -5426 3581 1213
P7 -1.372 2.642 0.238 -792 -3008 1550
C8 -0.065 1.902 1.420 -4645 9205 3777
C9 -0.435 2.512 -1.256 -1044 -406 -915
H10 2.778 -2.403 -1.140 -1300 1432 537
H11 2.216 -0.997 -0.117 72 499 7
H12 2.074 -1.030 -2.006 -497 -252 1634
H13 1.496 -4.031 0.746 -1983 2014 625
H14 1.037 -2.369 1.498 260 319 547
H15 -0.248 -3.578 1.280 -232 -174 51
H16 -2.878 0.721 0.952 1290 266 -960
H17 -3.096 1.022 -0.739 1825 -323 691
H18 0.596 2.859 1.474 -542 -1804 403
H19 0.432 1.137 1.174 3525 -5907 -2129
H20 -0.613 1.811 2.477 1374 60 -2258
H21 -1.052 2.634 -2.158 302 118 321
H22 0.071 1.579 -1.262 538 -782 -304
H23 0.233 3.289 -1.118 1739 1638 -546